Heats of reaction, calculated (gas phase, 298.15 K, ±0.02 to 0.05 eV)

reaction: type | ΔH (eV)
COC(=O)CNS(=O)(=O)c1cccc(SC)c1 + nitric acid, O[N+](=O)[O-] → COC(=O)CNS(=O)(=O)c1cc(SC)cc([N+](=O)[O-])c1 + water, O: nitration of the aromatic ring with nitric acid | -1.165
COC(=O)CNS(=O)(=O)c1cccc(SC)c1 + chlorine, ClCl → COC(=O)CNS(=O)(=O)c1cccc(SC)c1Cl + hydrogen chloride, Cl: chlorination of the aromatic ring | -0.994
COC(=O)CNS(=O)(=O)c1cccc(SC)c1 + methane, C → CNS(=O)(=O)c1cccc(SC)c1 + methyl acetate, COC(C)=O: exchange of groups with methane | 0.175
COC(=O)CNS(=O)(=O)c1cccc(SC)c1 + methane, C → CCNS(=O)(=O)c1cccc(SC)c1 + methyl formate, COC=O: exchange of groups with methane | 0.398
C=CCN=CCC(=O)O → C=CCN=CC + carbon dioxide, O=C=O: loss of carbon dioxide | -0.310
C=CCN=CCC(=O)O + hydrogen, [H][H] → C=CCNCCC(=O)O: hydrogenation of the C=N bond | -0.930
C=CCN=CCC(=O)O + water, O → O=C(O)CC=NCCCO: addition of water to the C=C bond | -0.386
C=CCN=CCC(=O)O + hydrogen bromide, Br → O=C(O)CC=NCCCBr: addition of hydrogen bromide to the C=C bond | -0.719
C#CC1(C)NCCC1N + chlorine, ClCl → C#CC1(CCl)NCCC1N + hydrogen chloride, Cl: chlorination of a saturated carbon | -1.135
C#CC1(C)NCCC1N + chlorine, ClCl → C#CC1(C)NC(Cl)CC1N + hydrogen chloride, Cl: chlorination of a saturated carbon | -1.474
C#CC1(C)NCCC1N + methane, C → acetylene, C#C + CC1(C)NCCC1N: exchange of groups with methane | 0.359
C#CC1(C)NCCC1N + hydrogen, [H][H] → C=CC1(C)NCCC1N: hydrogenation of the C#C bond to C=C | -1.691
C#Cc1cccc(S(=O)(=O)NCC(=O)OC)c1 + nitric acid, O[N+](=O)[O-] → C#Cc1cccc(S(=O)(=O)NCC(=O)OC)c1[N+](=O)[O-] + water, O: nitration of the aromatic ring with nitric acid | -0.924
C#Cc1cccc(S(=O)(=O)NCC(=O)OC)c1 + chlorine, ClCl → C#Cc1cc(Cl)cc(S(=O)(=O)NCC(=O)OC)c1 + hydrogen chloride, Cl: chlorination of the aromatic ring | -1.243
C#Cc1cccc(S(=O)(=O)NCC(=O)OC)c1 + methane, C → acetylene, C#C + COC(=O)CNS(=O)(=O)c1cccc(C)c1: exchange of groups with methane | 0.293
C#Cc1cccc(S(=O)(=O)NCC(=O)OC)c1 + hydrogen, [H][H] → C=Cc1cccc(S(=O)(=O)NCC(=O)OC)c1: hydrogenation of the C#C bond to C=C | -1.804
C#CCC(CC#N)CC=O + hydrogen, [H][H] → C=CCC(CC#N)CC=O: hydrogenation of the C#C bond to C=C | -1.702
C#CCC(CC#N)CC=O + water, O → C#CCC(CC=O)CC(N)=O: addition of water to the C≡N bond | -0.754
C#CCC(CC#N)CC=O + methanol, CO → C#CCC(CC#N)CC(O)OC: addition of methanol to the carbonyl group | -0.505
C#CCC(CC#N)CC=O + hydroxylamine, NO → C#CCC(CC#N)CC=NO + water, O: oxime formation | -0.520
CC(C)c1cc(Cc2ccccc2)cc(CO)n1 + nitric acid, O[N+](=O)[O-] → CC(C)c1cc(Cc2ccccc2)c([N+](=O)[O-])c(CO)n1 + water, O: nitration of the aromatic ring with nitric acid | -1.133
CC(C)c1cc(Cc2ccccc2)cc(CO)n1 + chlorine, ClCl → CC(CCl)c1cc(Cc2ccccc2)cc(CO)n1 + hydrogen chloride, Cl: chlorination of a saturated carbon | -1.265
CC(C)c1cc(Cc2ccccc2)cc(CO)n1 + methane, C → ethane, CC + CCc1cc(Cc2ccccc2)cc(CO)n1: exchange of groups with methane | 0.182
CC(C)c1cc(Cc2ccccc2)cc(CO)n1 + nitric acid, O[N+](=O)[O-] → CC(C)c1cc(Cc2ccc([N+](=O)[O-])cc2)cc(CO)n1 + water, O: nitration of the aromatic ring with nitric acid | -1.319
C=CC=CP(C)C + hydrogen, [H][H] → CCC=CP(C)C: hydrogenation of the C=C bond | -1.142
C=CC=CP(C)C + ethylene, C=C → CP(C)C1C=CCCC1: Diels-Alder reaction with ethylene | -1.669
C=CC=CP(C)C + hydrogen chloride, Cl → CP(C)C=CCCCl: addition of hydrogen chloride to the C=C bond | -0.459
C=CC=CP(C)C + bromine, BrBr → CP(C)C=CC(Br)CBr: addition of bromine to the C=C bond | -1.097
C=C(C1CO1)C(F)(F)F + hydrogen bromide, Br → FC(F)(F)C(CBr)C1CO1: addition of hydrogen bromide to the C=C bond | -0.673
C=C(C1CO1)C(F)(F)F + water, O → CC(O)(C1CO1)C(F)(F)F: addition of water to the C=C bond | -0.684
C=C(C1CO1)C(F)(F)F + bromine, BrBr → FC(F)(F)C(Br)(CBr)C1CO1: addition of bromine to the C=C bond | -0.915
C=C(C1CO1)C(F)(F)F + chlorine, ClCl → C=C(C(F)(F)F)C1(Cl)CO1 + hydrogen chloride, Cl: chlorination of a saturated carbon | -1.206
OB(O)C=C=Cc1ccco1 + bromine, BrBr → OB(O)C=C(Br)C(Br)c1ccco1: addition of bromine to the C=C bond | -1.363
OB(O)C=C=Cc1ccco1 + hydrogen bromide, Br → OB(O)C=CC(Br)c1ccco1: addition of hydrogen bromide to the C=C bond | -0.878
OB(O)C=C=Cc1ccco1 + 1,3-butadiene, C=CC=C → OB(O)C=C1CC=CCC1c1ccco1: Diels-Alder reaction with 1,3-butadiene | -1.959
OB(O)C=C=Cc1ccco1 + nitric acid, O[N+](=O)[O-] → O=[N+]([O-])c1ccc(C=C=CB(O)O)o1 + water, O: nitration of the aromatic ring with nitric acid | -1.102
CC#CC=CC1CC1 + water, O → CC#CC(O)CC1CC1: addition of water to the C=C bond | -0.180
CC#CC=CC1CC1 + methane, C → C#CC=CC1CC1 + ethane, CC: exchange of groups with methane | 0.302
CC#CC=CC1CC1 + chlorine, ClCl → CC#CC=CC1(Cl)CC1 + hydrogen chloride, Cl: chlorination of a saturated carbon | -1.159
CC#CC=CC1CC1 + methane, C → C=CC#CC + methylcyclopropane, CC1CC1: exchange of groups with methane | 0.316
C=C(COC=CS(C)=O)OC(F)(F)F + methane, C → C=C(C)OC(F)(F)F + COC=CS(C)=O: exchange of groups with methane | 0.015
C=C(COC=CS(C)=O)OC(F)(F)F + hydrogen, [H][H] → CC(COC=CS(C)=O)OC(F)(F)F: hydrogenation of the C=C bond | -1.449
C=C(COC=CS(C)=O)OC(F)(F)F + hydrogen chloride, Cl → CS(=O)C=COCC(C)(Cl)OC(F)(F)F: addition of hydrogen chloride to the C=C bond | -0.735
C=C(COC=CS(C)=O)OC(F)(F)F + 1,3-butadiene, C=CC=C → C=C(COC1CC=CCC1S(C)=O)OC(F)(F)F: Diels-Alder reaction with 1,3-butadiene | -1.719
CC(C)CC(N)(C#N)C1CCC1 + chlorine, ClCl → CC(CCl)CC(N)(C#N)C1CCC1 + hydrogen chloride, Cl: chlorination of a saturated carbon | -1.303
CC(C)CC(N)(C#N)C1CCC1 + methane, C → CCC(C)C + N#CC(N)C1CCC1: exchange of groups with methane | 0.221
CC(C)CC(N)(C#N)C1CCC1 + hydrogen, [H][H] → CCCCC(N)(C#N)CC(C)C: opening of the four-membered ring with hydrogen | -1.432
CC(C)CC(N)(C#N)C1CCC1 + hydrogen, [H][H] → CCC(C)C(N)(C#N)CC(C)C: opening of the four-membered ring with hydrogen | -1.382